Reaction enthalpies from bond strengths (calculated, gas phase, 298.15 K, bond dissociation enthalpies in kcal/mol, from a machine-learned potential, ±0.5 kcal/mol)

CC(=O)COC(=O)C(N)CO + methane, C -> ethanol, CCO + CC(=O)COC(=O)CN; broken C-C in CC(=O)COC(=O)C(N)CO 70.5, C-H in methane, C 104.7; formed C-C in ethanol, CCO 87.0, C-H in CC(=O)COC(=O)CN 79.9; ΔH 175.2 - 166.9 = 8.3 kcal/mol

CC(=O)COC(=O)C(N)F + hydrogen chloride, Cl -> CC(=O)CCl + NC(F)C(=O)O; broken C-O in CC(=O)COC(=O)C(N)F 84.3, Cl-H in hydrogen chloride, Cl 103.0; formed C-Cl in CC(=O)CCl 76.2, O-H in NC(F)C(=O)O 111.7; ΔH 187.3 - 187.9 = -0.6 kcal/mol

CC(=O)COC(=O)C(N)O + water, O -> acetic acid, CC(=O)O + COC(=O)C(N)O; broken C-C in CC(=O)COC(=O)C(N)O 81.8, O-H in water, O 118.6; formed C-O in acetic acid, CC(=O)O 109.3, C-H in COC(=O)C(N)O 100.0; ΔH 200.4 - 209.3 = -8.9 kcal/mol

CC(=O)COC(=O)C(N)S + chloromethane, CCl -> CSC(N)C(=O)OCC(C)=O + hydrogen chloride, Cl; broken S-H in CC(=O)COC(=O)C(N)S 87.1, C-Cl in chloromethane, CCl 83.6; formed S-C in CSC(N)C(=O)OCC(C)=O 74.7, H-Cl in hydrogen chloride, Cl 103.0; ΔH 170.7 - 177.7 = -7.0 kcal/mol